## Bonds broken and formed (calculated, gas phase, 298.15 K, bond dissociation enthalpies in kcal/mol, ±0.6 kcal/mol)

Nc1cccc(S(=O)(=O)NCCO)c1 + methane (C) → Cc1cccc(S(=O)(=O)NCCO)c1 + ammonia (N)
Broken: C-N in Nc1cccc(S(=O)(=O)NCCO)c1 105.8, C-H in methane (C) 104.7
Formed: C-C in Cc1cccc(S(=O)(=O)NCCO)c1 104.4, N-H in ammonia (N) 107.2
ΔH = 210.5 - 211.6 = -1.1 kcal/mol

O=C(C=CO)CCCl + water (O) → OCCCl + O=CC=CO
Broken: C-C in O=C(C=CO)CCCl 87.4, O-H in water (O) 118.6
Formed: C-O in OCCCl 94.9, C-H in O=CC=CO 93.3
ΔH = 206.0 - 188.2 = 17.8 kcal/mol

CC(C)(C)c1ccc(-c2ccc(Cl)cc2)s1 + bromine (BrBr) → Clc1ccc(Br)cc1 + CC(C)(C)c1ccc(Br)s1
Broken: C-C in CC(C)(C)c1ccc(-c2ccc(Cl)cc2)s1 124.0, Br-Br in bromine (BrBr) 46.0
Formed: C-Br in Clc1ccc(Br)cc1 82.1, C-Br in CC(C)(C)c1ccc(Br)s1 83.7
ΔH = 170.0 - 165.8 = 4.2 kcal/mol

COC(=O)CC(O)CN + hydrogen bromide (Br) → COC(=O)CC(Br)CN + water (O)
Broken: C-O in COC(=O)CC(O)CN 99.5, Br-H in hydrogen bromide (Br) 87.2
Formed: C-Br in COC(=O)CC(Br)CN 72.1, O-H in water (O) 118.6
ΔH = 186.7 - 190.7 = -4.0 kcal/mol